**Calculated enthalpies of homolysis (isolated molecules, 298.15 K, some bonds left out, ±0.5 kcal/mol)**

**CC(O)(O)S**

{"bond": "C-C", "radicals_formed": "methyl radical, [CH3] + O[C](O)S", "enthalpy_of_homolysis_kcal_per_mol": 86.8}
{"bond": "C-O", "radicals_formed": "C[C](O)S + hydroxyl radical, [OH]", "enthalpy_of_homolysis_kcal_per_mol": 95.0}
{"bond": "C-S", "radicals_formed": "C[C](O)O + sulfanyl radical, [SH]", "enthalpy_of_homolysis_kcal_per_mol": 71.5}
{"bond": "C-H", "radicals_formed": "[CH2]C(O)(O)S + hydrogen atom, [H]", "enthalpy_of_homolysis_kcal_per_mol": 101.8}
{"bond": "S-H", "radicals_formed": "CC(O)(O)[S] + hydrogen atom, [H]", "enthalpy_of_homolysis_kcal_per_mol": 88.4}

**NS(=O)(=O)c1conn1**

{"bond": "N-S", "radicals_formed": "amino radical, [NH2] + O=[S](=O)c1conn1", "enthalpy_of_homolysis_kcal_per_mol": 80.1}
{"bond": "C-S", "radicals_formed": "N[S](=O)=O + [c]1conn1", "enthalpy_of_homolysis_kcal_per_mol": 88.4}
{"bond": "N-H", "radicals_formed": "[NH]S(=O)(=O)c1conn1 + hydrogen atom, [H]", "enthalpy_of_homolysis_kcal_per_mol": 107.8}

**NS(=O)(=O)Cc1cccs1**

{"bond": "N-S", "radicals_formed": "amino radical, [NH2] + O=[S](=O)Cc1cccs1", "enthalpy_of_homolysis_kcal_per_mol": 77.7}
{"bond": "C-S", "radicals_formed": "N[S](=O)=O + [CH2]c1cccs1", "enthalpy_of_homolysis_kcal_per_mol": 59.8}
{"bond": "C-C", "radicals_formed": "[CH2]S(N)(=O)=O + [c]1cccs1", "enthalpy_of_homolysis_kcal_per_mol": 110.1}
{"bond": "N-H", "radicals_formed": "[NH]S(=O)(=O)Cc1cccs1 + hydrogen atom, [H]", "enthalpy_of_homolysis_kcal_per_mol": 106.8}
{"bond": "C-H", "radicals_formed": "NS(=O)(=O)[CH]c1cccs1 + hydrogen atom, [H]", "enthalpy_of_homolysis_kcal_per_mol": 88.1}
{"bond": "C-H", "radicals_formed": "NS(=O)(=O)Cc1[c]ccs1 + hydrogen atom, [H]", "enthalpy_of_homolysis_kcal_per_mol": 116.0}
{"bond": "C-H", "radicals_formed": "NS(=O)(=O)Cc1c[c]cs1 + hydrogen atom, [H]", "enthalpy_of_homolysis_kcal_per_mol": 115.7}
{"bond": "C-H", "radicals_formed": "NS(=O)(=O)Cc1cc[c]s1 + hydrogen atom, [H]", "enthalpy_of_homolysis_kcal_per_mol": 117.9}

**COc1ccc(CC(OC)(OC)C(C)(C)C)cc1**

{"bond": "C-O", "radicals_formed": "methyl radical, [CH3] + COC(Cc1ccc([O])cc1)(OC)C(C)(C)C", "enthalpy_of_homolysis_kcal_per_mol": 63.3}
{"bond": "C-O", "radicals_formed": "methoxy radical, C[O] + COC(Cc1cc[c]cc1)(OC)C(C)(C)C", "enthalpy_of_homolysis_kcal_per_mol": 101.7}
{"bond": "C-C", "radicals_formed": "COc1cc[c]cc1 + [CH2]C(OC)(OC)C(C)(C)C", "enthalpy_of_homolysis_kcal_per_mol": 102.1}
{"bond": "C-C", "radicals_formed": "[CH2]c1ccc(OC)cc1 + CO[C](OC)C(C)(C)C", "enthalpy_of_homolysis_kcal_per_mol": 69.2}
{"bond": "C-O", "radicals_formed": "CO[C](Cc1ccc(OC)cc1)C(C)(C)C + methoxy radical, C[O]", "enthalpy_of_homolysis_kcal_per_mol": 83.5}
{"bond": "C-O", "radicals_formed": "COc1ccc(CC([O])(OC)C(C)(C)C)cc1 + methyl radical, [CH3]", "enthalpy_of_homolysis_kcal_per_mol": 75.2}
{"bond": "C-C", "radicals_formed": "CO[C](Cc1ccc(OC)cc1)OC + tert-butyl radical, C[C](C)C", "enthalpy_of_homolysis_kcal_per_mol": 77.4}
{"bond": "C-C", "radicals_formed": "COc1ccc(CC(OC)(OC)[C](C)C)cc1 + methyl radical, [CH3]", "enthalpy_of_homolysis_kcal_per_mol": 79.5}
{"bond": "C-H", "radicals_formed": "[CH2]Oc1ccc(CC(OC)(OC)C(C)(C)C)cc1 + hydrogen atom, [H]", "enthalpy_of_homolysis_kcal_per_mol": 97.4}
{"bond": "C-H", "radicals_formed": "COc1[c]cc(CC(OC)(OC)C(C)(C)C)cc1 + hydrogen atom, [H]", "enthalpy_of_homolysis_kcal_per_mol": 112.2}
{"bond": "C-H", "radicals_formed": "COc1c[c]c(CC(OC)(OC)C(C)(C)C)cc1 + hydrogen atom, [H]", "enthalpy_of_homolysis_kcal_per_mol": 112.9}
{"bond": "C-H", "radicals_formed": "COc1ccc([CH]C(OC)(OC)C(C)(C)C)cc1 + hydrogen atom, [H]", "enthalpy_of_homolysis_kcal_per_mol": 87.4}
{"bond": "C-H", "radicals_formed": "[CH2]OC(Cc1ccc(OC)cc1)(OC)C(C)(C)C + hydrogen atom, [H]", "enthalpy_of_homolysis_kcal_per_mol": 95.8}
{"bond": "C-H", "radicals_formed": "[CH2]C(C)(C)C(Cc1ccc(OC)cc1)(OC)OC + hydrogen atom, [H]", "enthalpy_of_homolysis_kcal_per_mol": 100.1}

**CC(=O)CC=O**

{"bond": "C-C", "radicals_formed": "methyl radical, [CH3] + O=[C]CC=O", "enthalpy_of_homolysis_kcal_per_mol": 85.0}
{"bond": "C-C", "radicals_formed": "acetyl radical, C[C]=O + [CH2]C=O", "enthalpy_of_homolysis_kcal_per_mol": 74.7}
{"bond": "C-C", "radicals_formed": "[CH2]C(C)=O + formyl radical, [CH]=O", "enthalpy_of_homolysis_kcal_per_mol": 76.0}
{"bond": "C-H", "radicals_formed": "[CH2]C(=O)CC=O + hydrogen atom, [H]", "enthalpy_of_homolysis_kcal_per_mol": 95.9}
{"bond": "C-H", "radicals_formed": "CC(=O)[CH]C=O + hydrogen atom, [H]", "enthalpy_of_homolysis_kcal_per_mol": 89.5}
{"bond": "C-H", "radicals_formed": "CC(=O)C[C]=O + hydrogen atom, [H]", "enthalpy_of_homolysis_kcal_per_mol": 89.0}

**N#Cc1ccc(CC([SiH3])=S)cc1**

{"bond": "C-C", "radicals_formed": "[C]#N + [SiH3]C(=S)Cc1cc[c]cc1", "enthalpy_of_homolysis_kcal_per_mol": 133.5}
{"bond": "C-C", "radicals_formed": "N#Cc1cc[c]cc1 + [CH2]C([SiH3])=S", "enthalpy_of_homolysis_kcal_per_mol": 83.0}
{"bond": "C-C", "radicals_formed": "[CH2]c1ccc(C#N)cc1 + [SiH3][C]=S", "enthalpy_of_homolysis_kcal_per_mol": 64.0}
{"bond": "C-Si", "radicals_formed": "N#Cc1ccc(C[C]=S)cc1 + [SiH3]", "enthalpy_of_homolysis_kcal_per_mol": 78.0}
{"bond": "C-H", "radicals_formed": "N#Cc1[c]cc(CC([SiH3])=S)cc1 + hydrogen atom, [H]", "enthalpy_of_homolysis_kcal_per_mol": 114.5}
{"bond": "C-H", "radicals_formed": "N#Cc1c[c]c(CC([SiH3])=S)cc1 + hydrogen atom, [H]", "enthalpy_of_homolysis_kcal_per_mol": 113.5}
{"bond": "C-H", "radicals_formed": "N#Cc1ccc([CH]C([SiH3])=S)cc1 + hydrogen atom, [H]", "enthalpy_of_homolysis_kcal_per_mol": 76.7}
{"bond": "Si-H", "radicals_formed": "N#Cc1ccc(CC([SiH2])=S)cc1 + hydrogen atom, [H]", "enthalpy_of_homolysis_kcal_per_mol": 87.3}

**CC(=O)OC1CN(O)CCO1**

{"bond": "C-C", "radicals_formed": "methyl radical, [CH3] + O=[C]OC1CN(O)CCO1", "enthalpy_of_homolysis_kcal_per_mol": 91.8}
{"bond": "C-O", "radicals_formed": "acetyl radical, C[C]=O + [O]C1CN(O)CCO1", "enthalpy_of_homolysis_kcal_per_mol": 93.7}
{"bond": "C-O", "radicals_formed": "CC([O])=O + ON1C[CH]OCC1", "enthalpy_of_homolysis_kcal_per_mol": 88.8}
{"bond": "N-O", "radicals_formed": "CC(=O)OC1C[N]CCO1 + hydroxyl radical, [OH]", "enthalpy_of_homolysis_kcal_per_mol": 61.3}
{"bond": "C-H", "radicals_formed": "[CH2]C(=O)OC1CN(O)CCO1 + hydrogen atom, [H]", "enthalpy_of_homolysis_kcal_per_mol": 97.5}
{"bond": "C-H", "radicals_formed": "CC(=O)O[C]1CN(O)CCO1 + hydrogen atom, [H]", "enthalpy_of_homolysis_kcal_per_mol": 97.5}
{"bond": "O-H", "radicals_formed": "CC(=O)OC1CN([O])CCO1 + hydrogen atom, [H]", "enthalpy_of_homolysis_kcal_per_mol": 74.1}
{"bond": "C-H", "radicals_formed": "CC(=O)OC1CN(O)C[CH]O1 + hydrogen atom, [H]", "enthalpy_of_homolysis_kcal_per_mol": 96.9}

**C#Cc1cccc(OCO)c1**

{"bond": "C-C", "radicals_formed": "[C]#C + OCOc1c[c]ccc1", "enthalpy_of_homolysis_kcal_per_mol": 139.4}
{"bond": "C-O", "radicals_formed": "C#Cc1c[c]ccc1 + [O]CO", "enthalpy_of_homolysis_kcal_per_mol": 100.0}
{"bond": "C-O", "radicals_formed": "C#Cc1cccc([O])c1 + [CH2]O", "enthalpy_of_homolysis_kcal_per_mol": 70.6}
{"bond": "C-O", "radicals_formed": "C#Cc1cccc(O[CH2])c1 + hydroxyl radical, [OH]", "enthalpy_of_homolysis_kcal_per_mol": 98.2}
{"bond": "C-H", "radicals_formed": "[C]#Cc1cccc(OCO)c1 + hydrogen atom, [H]", "enthalpy_of_homolysis_kcal_per_mol": 130.5}
{"bond": "C-H", "radicals_formed": "C#Cc1[c]ccc(OCO)c1 + hydrogen atom, [H]", "enthalpy_of_homolysis_kcal_per_mol": 114.8}
{"bond": "C-H", "radicals_formed": "C#Cc1c[c]cc(OCO)c1 + hydrogen atom, [H]", "enthalpy_of_homolysis_kcal_per_mol": 112.8}
{"bond": "C-H", "radicals_formed": "C#Cc1cc[c]c(OCO)c1 + hydrogen atom, [H]", "enthalpy_of_homolysis_kcal_per_mol": 113.3}
{"bond": "C-H", "radicals_formed": "C#Cc1cccc(O[CH]O)c1 + hydrogen atom, [H]", "enthalpy_of_homolysis_kcal_per_mol": 96.8}
{"bond": "O-H", "radicals_formed": "C#Cc1cccc(OC[O])c1 + hydrogen atom, [H]", "enthalpy_of_homolysis_kcal_per_mol": 105.9}
{"bond": "C-H", "radicals_formed": "C#Cc1[c]c(OCO)ccc1 + hydrogen atom, [H]", "enthalpy_of_homolysis_kcal_per_mol": 113.9}